Reaction energies, calculated (gas phase, 298.15 K, from a machine-learned potential, ±0.7 kcal/mol)

{"reaction": "O=C=CC=COc1ccccc1 + hydrogen, [H][H] = O=C=CCCOc1ccccc1", "type": "hydrogenation of the C=C bond", "delta_h_kcal_per_mol": -23.8}
{"reaction": "O=C=CC=COc1ccccc1 + water, O = O=C=CC(O)COc1ccccc1", "type": "addition of water to the C=C bond", "delta_h_kcal_per_mol": -5.9}
{"reaction": "O=C=CC=CS + ethylene, C=C = O=C1C=CC(S)CC1", "type": "Diels-Alder reaction with ethylene", "delta_h_kcal_per_mol": -46.3}
{"reaction": "O=C=CC=CS + water, O = O=C=CC(O)CS", "type": "addition of water to the C=C bond", "delta_h_kcal_per_mol": -6.8}
{"reaction": "O=C=CC=C[N+](=O)[O-] + hydrogen bromide, Br = O=C=CC(Br)C[N+](=O)[O-]", "type": "addition of hydrogen bromide to the C=C bond", "delta_h_kcal_per_mol": -11.1}
{"reaction": "O=C=CC=C[N+](=O)[O-] + bromine, BrBr = O=C=CC(Br)C(Br)[N+](=O)[O-]", "type": "addition of bromine to the C=C bond", "delta_h_kcal_per_mol": -16.4}
{"reaction": "O=C=CC=Cc1ccc(Cl)cc1 + nitric acid, O[N+](=O)[O-] = O=C=CC=Cc1ccc(Cl)c([N+](=O)[O-])c1 + water, O", "type": "nitration of the aromatic ring with nitric acid", "delta_h_kcal_per_mol": -23.5}
{"reaction": "O=C=CC=Cc1ccc(Cl)cc1 + bromine, BrBr = O=C=CC(Br)C(Br)c1ccc(Cl)cc1", "type": "addition of bromine to the C=C bond", "delta_h_kcal_per_mol": -21.0}
{"reaction": "O=C=CC=Cc1ccccc1 + hydrogen, [H][H] = O=C=CCCc1ccccc1", "type": "hydrogenation of the C=C bond", "delta_h_kcal_per_mol": -22.7}
{"reaction": "O=C=CC=Cc1ccccc1 + hydrogen chloride, Cl = O=C=CC(Cl)Cc1ccccc1", "type": "addition of hydrogen chloride to the C=C bond", "delta_h_kcal_per_mol": -8.7}